# Electron affinities of radicals (computed, gas phase, 298.15 K, machine-learned potential, ±0.5 kcal/mol)

radical,anion,electron affinity (kcal/mol)
[NH]CC(C=O)CC1CO1,[NH-]CC(C=O)CC1CO1,30.2
NC[C](C=O)CC1CO1,NC[C-](C=O)CC1CO1,46.5
C=CCC(C=O)=N[O],C=CCC(C=O)=N[O-],58.4
[C-]#[N+]CS([CH2])(=O)=O,[C-]#[N+]CS([CH2-])(=O)=O,66.3
[NH]c1nc(CO)c[nH]1,[NH-]c1nc(CO)c[nH]1,40.7
Nc1nc(C[O])c[nH]1,Nc1nc(C[O-])c[nH]1,41.8
NC1=NC(CO)=C[N]1,Nc1nc(CO)c[n-]1,48.8
[O]C1COOC1,[O-]C1COOC1,57.1
CC1(C[O])CCCO1,CC1(C[O-])CCCO1,46.3
O=C([CH]S)NCF,O=C([CH-]S)NCF,45.8
O=C(C[S])NCF,O=C(C[S-])NCF,65.2
O=C(CS)[N]CF,O=C(CS)[N-]CF,79.0